**Calculated reaction enthalpies from bond strengths (gas phase, 298.15 K, bond dissociation enthalpies in kJ/mol, machine-learned potential, ±2 kJ/mol)**

C=CC1CCCC(C=C)C1 + hydrogen chloride (Cl) -> vinyl chloride (C=CCl) + vinylcyclohexane (C=CC1CCCCC1): ΔH 38.8 kJ/mol
  broken: C-C in C=CC1CCCC(C=C)C1 417.6, Cl-H in hydrogen chloride (Cl) 431.1
  formed: C-Cl in vinyl chloride (C=CCl) 396.0, C-H in vinylcyclohexane (C=CC1CCCCC1) 413.9

C=CC1CCCC(CC)C1 + hydrogen bromide (Br) -> bromomethane (CBr) + C=CC1CCCC(C)C1: ΔH 18.5 kJ/mol
  broken: C-C in C=CC1CCCC(CC)C1 374.2, Br-H in hydrogen bromide (Br) 364.7
  formed: C-Br in bromomethane (CBr) 293.5, C-H in C=CC1CCCC(C)C1 426.9

C=CC1CCCC(Cl)C1 + methane (C) -> CC1CCCC(Cl)C1 + ethylene (C=C): ΔH 19.4 kJ/mol
  broken: C-C in C=CC1CCCC(Cl)C1 417.1, C-H in methane (C) 438.0
  formed: C-C in CC1CCCC(Cl)C1 373.6, C-H in ethylene (C=C) 462.1